Geometry, calculated (isolated molecules, Å, at the energy minimum)

31
C13H17N
H -0.16 -0.39 -5.34
H -2.89 0.72 -1.36
C -0.35 0.38 -4.60
H 0.34 -2.59 1.98
C -1.12 0.43 -0.20
C -1.91 0.23 -1.45
H 2.60 -1.11 5.77
C 1.44 0.81 3.39
H -2.33 -0.40 -4.09
C -1.79 0.55 -4.07
C 0.64 -1.63 2.37
C 0.24 -0.47 1.71
H -0.95 1.45 0.11
C 0.66 0.76 2.25
H 0.05 1.33 -4.96
H -1.02 1.87 -2.53
N 2.67 -0.31 5.17
C 1.43 -1.59 3.52
H 0.07 -0.95 -2.91
C 0.10 0.12 -3.14
H 2.59 0.55 5.69
H 1.05 0.53 -2.81
H 0.39 1.68 1.77
H -2.09 -0.83 -1.61
C -1.20 0.80 -2.67
C -0.59 -0.58 0.51
H -0.78 -1.59 0.17
H 1.76 1.77 3.78
H -2.42 1.32 -4.51
C 1.83 -0.36 4.05
H 1.72 -2.51 4.01
SMILES: Nc1ccc(/C=C/CC2CCC2)cc1

31
C15H14FN
H -0.63 0.22 2.25
C -1.19 -0.26 -3.60
C 0.03 0.90 2.76
C -1.80 -1.47 -3.93
C 1.17 -0.07 0.14
H 2.37 3.40 4.55
F -0.11 3.51 5.25
C 0.52 -1.13 -0.34
H 1.93 -1.08 1.84
H 0.57 -2.06 0.23
H 2.99 0.18 1.23
H -1.31 0.59 -4.26
C 0.38 2.66 4.33
C -0.87 -2.42 -1.92
H 3.28 1.82 2.85
C 1.73 2.69 4.04
C -0.26 -1.21 -1.58
N -2.51 -1.61 -5.13
H 1.14 0.88 -0.39
C -1.63 -2.56 -3.08
C -0.44 -0.13 -2.45
H -2.09 -3.51 -3.32
H 0.01 0.82 -2.22
H -3.19 -2.35 -5.13
C 1.39 0.90 2.44
C 2.23 1.81 3.09
H -2.90 -0.75 -5.48
H -1.53 1.79 3.96
C 1.94 -0.07 1.42
C -0.48 1.78 3.71
H -0.75 -3.28 -1.27
SMILES: Nc1ccc(/C=C/Cc2ccc(F)cc2)cc1

31
C15H14FN
C 1.37 -0.39 -1.39
H -0.02 1.96 -1.03
C -1.56 -1.08 -0.46
H -3.46 -3.23 3.31
H 0.87 4.15 -0.25
H 1.22 -1.01 -0.51
C -3.08 -2.43 0.88
H 0.24 -0.05 -3.24
H -2.34 -2.25 4.06
C 1.04 2.06 -0.81
N -3.00 -2.33 3.31
F 3.34 4.61 0.31
H -3.90 -3.13 0.94
H -1.03 -0.61 2.87
C 0.12 -0.35 -2.21
H -1.90 -0.65 -2.55
C -2.62 -1.99 -0.35
C 2.87 3.42 -0.11
C 1.89 0.97 -0.97
C -1.12 -0.67 -1.80
C -1.01 -0.59 0.72
C -2.50 -1.95 2.06
H -0.23 0.16 0.69
C 3.75 2.37 -0.26
H 3.92 0.31 -0.82
H 2.15 -0.87 -1.98
H 4.80 2.51 -0.05
H -3.08 -2.37 -1.25
C 1.52 3.30 -0.37
C -1.47 -1.01 1.96
C 3.25 1.14 -0.69
SMILES: Nc1ccc(/C=C\Cc2ccc(F)cc2)cc1

28
C12H15N
H -1.37 0.30 -3.08
N -2.77 -0.08 3.38
C 2.11 0.70 0.49
C 0.84 -0.09 -1.55
H -0.54 0.21 -4.70
H -2.74 -0.81 4.07
C -1.25 1.36 2.14
C -0.18 -1.55 -3.39
C 1.96 0.35 -0.97
H 2.91 0.09 0.91
C 0.56 -0.71 1.88
H -0.05 -0.22 -0.95
H 0.13 -2.17 -4.22
C 0.72 -0.42 -2.98
H -0.84 -1.87 3.03
C -0.63 -0.91 2.59
H -0.70 -2.07 -2.60
H 1.26 -1.53 1.79
H 2.45 1.74 0.57
C -0.58 -0.14 -3.68
H 0.14 2.51 0.99
H -3.17 0.76 3.76
C -1.55 0.13 2.72
H 2.85 0.48 -1.58
C 0.86 0.51 1.30
C -0.07 1.54 1.44
H -1.96 2.18 2.23
H 1.62 -0.29 -3.57
SMILES: Nc1ccc(C/C=C/C2CC2)cc1